Calculated conformers (isolated molecules, atoms numbered as in the SMILES, hydrogens last, machine-learned potential, ±0.4 kJ/mol)

C#CN(C(F)(F)F)[C@@]1(Cc2nnns2)[C@@H](NN)[C@@]1(CC)SC

conformer	shape	relative energy (kJ/mol)
1	C2-N3-C4-F5 -57°; C2-N3-C8-C9 -85°; N3-C8-C9-C10 63°; C8-C9-C10-N11 71°; C8-C15-N16-N17 160°	0.0
2	C2-N3-C4-F5 -178°; C2-N3-C8-C9 -83°; N3-C8-C9-C10 65°; C8-C9-C10-N11 67°; C8-C15-N16-N17 174°	2.4
3	C2-N3-C4-F5 78°; C2-N3-C8-C9 75°; N3-C8-C9-C10 71°; C8-C9-C10-N11 79°; C8-C15-N16-N17 156°	4.9
4	C2-N3-C4-F5 -59°; C2-N3-C8-C9 82°; N3-C8-C9-C10 -61°; C8-C9-C10-N11 112°; C8-C15-N16-N17 157°	5.2
5	C2-N3-C4-F5 -60°; C2-N3-C8-C9 82°; N3-C8-C9-C10 -61°; C8-C9-C10-N11 112°; C8-C15-N16-N17 160°	13.3

C#CN(C(F)(F)F)[C@@]1(Cc2nnns2)[C@@H](NN)[C@]1(CC)SC

conformer	shape	relative energy (kJ/mol)
1	C2-N3-C4-F5 -178°; C2-N3-C8-C9 -84°; N3-C8-C9-C10 62°; C8-C9-C10-N11 69°; C8-C15-N16-N17 -105°	0.0
2	C2-N3-C4-F5 -174°; C2-N3-C8-C9 83°; N3-C8-C9-C10 -60°; C8-C9-C10-N11 100°; C8-C15-N16-N17 -101°	6.1
3	C2-N3-C4-F5 -61°; C2-N3-C8-C9 -84°; N3-C8-C9-C10 99°; C8-C9-C10-N11 130°; C8-C15-N16-N17 169°	8.1
4	C2-N3-C4-F5 -29°; C2-N3-C8-C9 70°; N3-C8-C9-C10 68°; C8-C9-C10-N11 75°; C8-C15-N16-N17 -98°	10.6
5	C2-N3-C4-F5 176°; C2-N3-C8-C9 71°; N3-C8-C9-C10 83°; C8-C9-C10-N11 38°; C8-C15-N16-N17 158°	10.8